Isomers, computed (isolated molecules, 298.15 K)

**C12H10ClNO (±1 kJ/mol)**

isomer                     enthalpy above the lowest of these (kJ/mol)
Clc1ccc(/C=N\Cc2ccco2)cc1  23
Clc1ccc(/C=N/Cc2ccco2)cc1  0

**C7H13NO (±1.7 kJ/mol)**

isomer                   enthalpy above the lowest of these (kJ/mol)
COCC1=C[C@@H]1N(C)C      304
CCN1CC[C@@H](C=O)C1      25
C1CO[C@@H]2NCC[C@@H]2C1  0

**C7H14N2O (±0.8 kJ/mol)**

isomer                 enthalpy above the lowest of these (kJ/mol)
C=CO[C@@H](/C=C\CN)CN  10
C=CO[C@@H](/C=C/CN)CN  0